Conformers (computed, gas phase, atoms numbered as in the SMILES, hydrogens last, machine-learned potential, ±0.4 kJ/mol)

CC(=O)Nc1coc(N(C)C)n1

{"conformer": "1", "shape": "C1-C2-N4-C5 -178°; C2-N4-C5-C6 -2°; O7-C8-N9-C10 25°", "relative_energy_kj_per_mol": 0.0}
{"conformer": "2", "shape": "C1-C2-N4-C5 1°; C2-N4-C5-C6 -3°; O7-C8-N9-C10 24°", "relative_energy_kj_per_mol": 14.9}
{"conformer": "3", "shape": "C1-C2-N4-C5 -1°; C2-N4-C5-C6 135°; O7-C8-N9-C10 25°", "relative_energy_kj_per_mol": 19.8}

CCCOC(=N)COc1ccccc1

{"conformer": "1", "shape": "C1-C2-C3-O4 -63°; C2-C3-O4-C5 179°; C3-O4-C5-N6 0°; O4-C5-C7-O8 -180°; C5-C7-O8-C9 -180°", "relative_energy_kj_per_mol": 0.0}
{"conformer": "2", "shape": "C1-C2-C3-O4 -62°; C2-C3-O4-C5 -179°; C3-O4-C5-N6 3°; O4-C5-C7-O8 -170°; C5-C7-O8-C9 82°", "relative_energy_kj_per_mol": 0.2}
{"conformer": "3", "shape": "C1-C2-C3-O4 -180°; C2-C3-O4-C5 -180°; C3-O4-C5-N6 0°; O4-C5-C7-O8 180°; C5-C7-O8-C9 179°", "relative_energy_kj_per_mol": 0.5}
{"conformer": "4", "shape": "C1-C2-C3-O4 -179°; C2-C3-O4-C5 -180°; C3-O4-C5-N6 2°; O4-C5-C7-O8 -173°; C5-C7-O8-C9 83°", "relative_energy_kj_per_mol": 0.6}
{"conformer": "5", "shape": "C1-C2-C3-O4 180°; C2-C3-O4-C5 83°; C3-O4-C5-N6 1°; O4-C5-C7-O8 -178°; C5-C7-O8-C9 -179°", "relative_energy_kj_per_mol": 1.4}

COC(=O)COC(=O)/C=C\C(F)F

{"conformer": "1", "shape": "C1-O2-C3-O4 0°; O2-C3-C5-O6 176°; C3-C5-O6-C7 -73°; C5-O6-C7-O8 -5°; O6-C7-C9-C10 -175°", "relative_energy_kj_per_mol": 0.0}
{"conformer": "2", "shape": "C1-O2-C3-O4 3°; O2-C3-C5-O6 14°; C3-C5-O6-C7 69°; C5-O6-C7-O8 2°; O6-C7-C9-C10 177°", "relative_energy_kj_per_mol": 2.9}
{"conformer": "3", "shape": "C1-O2-C3-O4 -3°; O2-C3-C5-O6 -13°; C3-C5-O6-C7 -70°; C5-O6-C7-O8 -1°; O6-C7-C9-C10 180°", "relative_energy_kj_per_mol": 3.0}
{"conformer": "4", "shape": "C1-O2-C3-O4 -3°; O2-C3-C5-O6 -10°; C3-C5-O6-C7 -73°; C5-O6-C7-O8 -6°; O6-C7-C9-C10 -35°", "relative_energy_kj_per_mol": 6.9}
{"conformer": "5", "shape": "C1-O2-C3-O4 0°; O2-C3-C5-O6 180°; C3-C5-O6-C7 180°; C5-O6-C7-O8 0°; O6-C7-C9-C10 -180°", "relative_energy_kj_per_mol": 7.9}

NCc1cc(C(N)=O)nc(C(=O)O)n1

{"conformer": "1", "shape": "H15-N1-C2-C3 -78°; N1-C2-C3-C4 -12°; C4-C5-C6-N7 -179°; C5-C6-N7-H20 180°; N9-C10-C11-O12 -1°; hydrogen bond O13-H···N14 1.99 Å", "relative_energy_kj_per_mol": 0.0}
{"conformer": "2", "shape": "H15-N1-C2-C3 -60°; N1-C2-C3-C4 109°; C4-C5-C6-N7 180°; C5-C6-N7-H20 180°; N9-C10-C11-O12 -1°; hydrogen bond O13-H···N14 1.99 Å", "relative_energy_kj_per_mol": 2.5}
{"conformer": "3", "shape": "H15-N1-C2-C3 179°; N1-C2-C3-C4 123°; C4-C5-C6-N7 -179°; C5-C6-N7-H20 180°; N9-C10-C11-O12 -1°; hydrogen bond O13-H···N14 1.99 Å", "relative_energy_kj_per_mol": 5.2}
{"conformer": "4", "shape": "H15-N1-C2-C3 72°; N1-C2-C3-C4 -104°; C4-C5-C6-N7 180°; C5-C6-N7-H20 179°; N9-C10-C11-O12 -2°; hydrogen bond O13-H···N14 1.98 Å", "relative_energy_kj_per_mol": 8.5}
{"conformer": "5", "shape": "H15-N1-C2-C3 -51°; N1-C2-C3-C4 -141°; C4-C5-C6-N7 -179°; C5-C6-N7-H20 -180°; N9-C10-C11-O12 -3°", "relative_energy_kj_per_mol": 10.0}

Cc1cccc(SCNN)c1

{"conformer": "1", "shape": "C5-C6-S7-C8 -109°; C6-S7-C8-N9 63°; S7-C8-N9-N10 63°; C8-N9-N10-H21 -77°", "relative_energy_kj_per_mol": 0.0}
{"conformer": "2", "shape": "C5-C6-S7-C8 68°; C6-S7-C8-N9 65°; S7-C8-N9-N10 62°; C8-N9-N10-H21 -78°", "relative_energy_kj_per_mol": 0.1}
{"conformer": "3", "shape": "C5-C6-S7-C8 -56°; C6-S7-C8-N9 -92°; S7-C8-N9-N10 57°; C8-N9-N10-H21 -37°", "relative_energy_kj_per_mol": 2.6}
{"conformer": "4", "shape": "C5-C6-S7-C8 -55°; C6-S7-C8-N9 -92°; S7-C8-N9-N10 57°; C8-N9-N10-H21 80°", "relative_energy_kj_per_mol": 2.7}
{"conformer": "5", "shape": "C5-C6-S7-C8 -124°; C6-S7-C8-N9 -80°; S7-C8-N9-N10 -73°; C8-N9-N10-H21 81°", "relative_energy_kj_per_mol": 8.4}

O=C1O[C@H](F)C[C@H]1Cl

{"conformer": "1", "shape": "differs in other angles", "relative_energy_kj_per_mol": 0.0}
{"conformer": "2", "shape": "differs in other angles", "relative_energy_kj_per_mol": 6.4}